**Computed electron affinities of radicals (isolated molecules, 298.15 K, from a machine-learned potential, ±0.02 eV)**

{"radical": "C=CCC([O])CC=C", "anion": "C=CCC([O-])CC=C", "electron_affinity_ev": 2.252}
{"radical": "C=CCC([O])CCN", "anion": "C=CCC([O-])CCN", "electron_affinity_ev": 2.366}